Calculated tautomeric equilibria (isolated molecules, 298.15 K, ±0.5 kcal/mol):

tautomer A,tautomer B,ΔH (A to B) (kcal/mol),ΔG (A to B) (kcal/mol),B at equilibrium (%)
C[N+](C)([O-])CC=CO,C[N+](C)([O-])CCC=O,3.2,2.7,1
C=C(O)c1cccc(OCC(C)C)c1,CC(=O)c1cccc(OCC(C)C)c1,-13.1,-13.5,>99
C#CCN(C)C(=O)CN=C(C)O,C#CCN(C)C(=O)CNC(C)=O,-11.8,-13.3,>99
C#CCN(C)C(O)=CNC(=C)O,C#CCN(C)C(=O)CNC(C)=O,-45.2,-46.8,>99
C#CCN(C)C(O)=CNC(C)=O,C#CCN(C)C(=O)CNC(C)=O,-18.8,-20.7,>99
C#CCN(C)C(=O)CNC(=C)O,C#CCN(C)C(=O)CNC(C)=O,-25.7,-26.5,>99
COC(O)=C1CCC(O)=C(SC)C1,COC(=O)C1CCC(=O)C(SC)C1,-32.2,-31.9,>99
COC(=O)C1CCC(O)=C(SC)C1,COC(=O)C1CCC(=O)C(SC)C1,-4.5,-4.6,>99
COC(O)=C1CCC(=O)C(SC)C1,COC(=O)C1CCC(=O)C(SC)C1,-27.1,-26.8,>99
COC(=O)C1CC=C(O)C(SC)C1,COC(=O)C1CCC(=O)C(SC)C1,-8.3,-8.8,>99
COC(O)=C1COC(=C(O)O)C1,COC(=O)C1COC(C(=O)O)C1,-52.5,-50.7,>99
COC(=O)C1COC(=C(O)O)C1,COC(=O)C1COC(C(=O)O)C1,-25.2,-23.8,>99
COC(O)=C1COC(C(=O)O)C1,COC(=O)C1COC(C(=O)O)C1,-27.3,-26.4,>99
C=CCC=CC(=O)OC=C(O)OC,C=CCC=CC(=O)OCC(=O)OC,-26.5,-26.3,>99
C=C(O)Oc1nc(C(C)C)co1,CC(=O)Oc1nc(C(C)C)co1,-20.4,-21.5,>99
C=C(O)Oc1cccc(OCC)c1,CCOc1cccc(OC(C)=O)c1,-24.2,-24.8,>99
NC(O)=C1CCOC1,NC(=O)C1CCOC1,-24.4,-23.9,>99
N=C(O)C1CCOC1,NC(=O)C1CCOC1,-12.7,-13.4,>99
C=COC(C=CC(F)F)=C(O)O,C=COC(C=CC(F)F)C(=O)O,-15.1,-14.7,>99
CN(CC(C)(C)C)C(O)=CC1CC1,CN(CC(C)(C)C)C(=O)CC1CC1,-21.8,-22.3,>99
CN(C)C1=NCC(=O)N1,CN(C)c1nc(O)c[nH]1,10.5,10.6,<1
CN(C)C1=NC(=O)CN1,CN(C)c1nc(O)c[nH]1,9.8,10.2,<1
CN(C)C1=NCC(O)=N1,CN(C)c1nc(O)c[nH]1,1.9,1.6,6
CN(C)c1ncc(O)[nH]1,CN(C)c1nc(O)c[nH]1,-5.4,-5.1,>99